Isomers, computed (gas phase, 298.15 K, from a machine-learned potential, ±0.3 kcal/mol):

**C7H11NO2**

| isomer | ΔH relative to the lowest isomer listed (kcal/mol) |
| --- | --- |
| CC(=O)C/C=C(/C)C(N)=O | 0.0 |
| CC(=O)C/C=C(\C)C(N)=O | 1.3 |

**C16H19N3O3S**

| isomer | ΔH relative to the lowest isomer listed (kcal/mol) |
| --- | --- |
| O=S(=O)(N[C@@]12CCC[C@H]1CCCc1ccccc12)c1ncno1 | 0.0 |
| O=S(=O)(N[C@@]12CCC[C@@H]1CCCc1ccccc12)c1ncno1 | 0.1 |